**Computed enthalpies of homolysis (gas phase, 298.15 K, ±2 kJ/mol)**

C#CCCCC(Cl)S(C)=O:

bond: radicals formed, enthalpy of homolysis (kJ/mol)
- C-H: [C]#CCCCC(Cl)S(C)=O + [H] (hydrogen atom), 558.8
- C-C: [C]#C + [CH2]CCC(Cl)S(C)=O, 522.2
- C-H: C#CCCCC(Cl)S([CH2])=O + [H] (hydrogen atom), 425.4
- C-H: C#CC[CH]CC(Cl)S(C)=O + [H] (hydrogen atom), 419.0
- C-H: C#CCC[CH]C(Cl)S(C)=O + [H] (hydrogen atom), 415.6
- C-H: C#CCCC[C](Cl)S(C)=O + [H] (hydrogen atom), 401.8
- C-C: C#CC[CH2] + [CH2]C(Cl)S(C)=O, 377.9
- C-C: C#CCC[CH2] + CS(=O)[CH]Cl, 374.8
- C-H: C#C[CH]CCC(Cl)S(C)=O + [H] (hydrogen atom), 370.1
- C-Cl: C#CCCC[CH]S(C)=O + [Cl] (chlorine atom), 341.9
- C-C: C#C[CH2] + [CH2]CC(Cl)S(C)=O, 331.6
- C-S: C#CCCCC(Cl)[S]=O + [CH3] (methyl radical), 230.8
- C-S: C#CCCC[CH]Cl + C[S]=O, 210.2

[N-]=[N+]=Nc1ncccc1C(N)=O:

- C-H: [N-]=[N+]=Nc1ncc[c]c1C(N)=O + [H] (hydrogen atom), 482.8
- C-H: [N-]=[N+]=Nc1nc[c]cc1C(N)=O + [H] (hydrogen atom), 479.9
- N-H: [N-]=[N+]=Nc1ncccc1C([NH])=O + [H] (hydrogen atom), 479.6
- C-H: [N-]=[N+]=Nc1n[c]ccc1C(N)=O + [H] (hydrogen atom), 455.1
- C-C: [N-]=[N+]=Nc1[c]cccn1 + N[C]=O, 432.5
- C-N: [N-]=[N+]=Nc1ncccc1[C]=O + [NH2] (amino radical), 425.0
- C-N: [N]=[N+]=[N-] + NC(=O)c1[c]nccc1, 362.9

COC(=O)CC#CCS(C)(=O)=O:

- C-C: [C]#CCC(=O)OC + [CH2]S(C)(=O)=O, 537.7
- C-C: [CH2]C(=O)OC + [C]#CCS(C)(=O)=O, 510.1
- C-H: [CH2]S(=O)(=O)CC#CCC(=O)OC + [H] (hydrogen atom), 437.0
- C-O: C[O] (methoxy radical) + CS(=O)(=O)CC#CC[C]=O, 423.4
- C-H: [CH2]OC(=O)CC#CCS(C)(=O)=O + [H] (hydrogen atom), 418.5
- C-H: COC(=O)CC#C[CH]S(C)(=O)=O + [H] (hydrogen atom), 381.6
- C-O: [CH3] (methyl radical) + CS(=O)(=O)CC#CCC([O])=O, 373.4
- C-H: COC(=O)[CH]C#CCS(C)(=O)=O + [H] (hydrogen atom), 358.8
- C-C: CO[C]=O + [CH2]C#CCS(C)(=O)=O, 343.0
- C-S: COC(=O)CC#CC[S](=O)=O + [CH3] (methyl radical), 311.9
- C-S: [CH2]C#CCC(=O)OC + C[S](=O)=O, 255.9